Computed geometry of CP(C)[C@@H]1C=C[C@@H](Cl)C=C1, C8H12ClP (isolated molecules, Å, at the energy minimum):

Rotational constants (GHz): 2.432, 0.504, 0.483

22
C8H12ClP
H 1.97 -0.35 1.13
H 1.92 -1.64 -2.78
H -0.13 2.09 2.08
H -1.02 -1.90 1.68
H -1.52 -1.40 -0.71
H -1.02 2.69 -0.26
C 2.03 -0.36 0.04
C -0.96 1.68 0.14
C -0.97 1.55 1.63
C -0.78 -0.78 -0.20
C -0.97 -0.90 1.28
H -1.14 -0.00 3.17
H 3.04 -0.67 -0.23
P 0.85 -1.60 -0.62
H -0.92 0.80 -1.74
C -0.90 0.63 -0.67
H 0.17 -1.70 -2.95
C 0.98 -1.22 -2.41
H 1.84 0.64 -0.34
H 0.97 -0.15 -2.62
Cl -2.41 2.45 2.28
C -1.03 0.14 2.10